Isomers (calculated, gas phase, 298.15 K, ±3 kJ/mol)

**C9H10ClNO2**

| isomer | ΔH relative to the lowest isomer listed (kJ/mol) |
| --- | --- |
| Cc1ccc(N(CCl)C(=O)O)cc1 | 0 |
| CCN(C(=O)O)c1ccc(Cl)cc1 | 5 |
| O=C(N[C@H](Cl)CO)c1ccccc1 | 31 |
| O=C(O)[C@H](CCl)Nc1ccccc1 | 32 |
| N[C@H](Cl)C(=O)OCc1ccccc1 | 53 |
| CO[C@H](Cl)NC(=O)c1ccccc1 | 68 |
| N[C@H](C(=O)OCCl)c1ccccc1 | 70 |
| O=C(O)[C@H](Cc1ccccc1)NCl | 123 |

**C16H16O2**

| isomer | ΔH relative to the lowest isomer listed (kJ/mol) |
| --- | --- |
| Cc1ccc([C@H](CC(=O)O)c2ccccc2)cc1 | 0 |
| CC(=O)OCc1cccc(-c2ccc(C)cc2)c1 | 18 |
| CC(=O)OCCc1cccc(-c2ccccc2)c1 | 23 |
| CC(=O)Oc1cccc(CCc2ccccc2)c1 | 35 |
| CCc1cccc(C(=O)OCc2ccccc2)c1 | 36 |
| CC(=O)c1cccc(OCCc2ccccc2)c1 | 98 |
| COc1cccc(C(=O)CCc2ccccc2)c1 | 110 |
| Cc1ccc([C@H]2CC[C@H](c3ccco3)C2=O)cc1 | 128 |
| COCC(=O)c1cccc(Cc2ccccc2)c1 | 136 |
| O=CC[C@H](COc1ccccc1)c1ccccc1 | 138 |
| COc1ccc(/C=C/c2ccc(OC)cc2)cc1 | 193 |
| COc1ccc([C@H](c2ccccc2)[C@@H]2CO2)cc1 | 236 |